Enthalpies of isomers of C11H13N3O, computed (isolated molecules, 298.15 K, ±3 kJ/mol):

isomer,relative enthalpy (kJ/mol)
CC(=O)c1ccc2nc(N(C)C)[nH]c2c1,0
OCCc1cccc(Cc2cnn[nH]2)c1,128
c1nc2c(c3onnc13)CCCCCC2,178
CN(C)c1ccc(Cc2ncon2)cc1,179